## Computed geometry and vibrations (isolated molecules, Å, at the energy minimum)

### COCCOCC(C)=O, C6H12O3

21
C6H12O3
C 2.1477 -0.0516 -0.7467
O 0.8264 -0.5401 -0.8354
C 0.6243 -1.6319 0.0443
C -0.8484 -1.9627 0.0865
O -1.6291 -1.0790 0.8683
C -1.7117 0.2209 0.3580
C -0.5972 1.1523 0.8111
C -0.5070 2.4433 0.0414
O 0.1369 0.8903 1.7346
H 2.8717 -0.8362 -0.9846
H 2.3507 0.3310 0.2571
H 2.2465 0.7535 -1.4699
H 0.9707 -1.3761 1.0495
H 1.1836 -2.5037 -0.3164
H -1.2353 -1.9986 -0.9385
H -0.9795 -2.9420 0.5425
H -1.7447 0.2228 -0.7365
H -2.6490 0.6539 0.7194
H 0.1693 3.1280 0.5435
H -0.1351 2.2249 -0.9605
H -1.4908 2.9009 -0.0676

Vibrational wavenumbers, cm⁻¹: 69, 86, 116, 124, 151, 170, 235, 248, 288, 359, 380, 426, 460, 554, 623, 814, 849, 867, 913, 966, 1043, 1058, 1099, 1125, 1162, 1188, 1192, 1218, 1241, 1273, 1316, 1347, 1384, 1397, 1414, 1437, 1465, 1476, 1478, 1486, 1490, 1500, 1505, 1520, 1792, 2991, 3002, 3006, 3011, 3041, 3059, 3061, 3066, 3112, 3112, 3134, 3161
Zero-point energy: 472.9 kJ/mol
Entropy at 298.15 K (vibrations below 60 cm^-1 counted as 60): 418.9 J/(mol K)
Rotational constants (GHz): 1.843, 1.605, 1.058

### COCCOCCl, C4H9ClO2

16
C4H9ClO2
C -2.4053 -0.0852 -0.1125
O -1.0351 -0.3333 0.1080
C -0.2703 -0.0694 -1.0461
C 1.1913 -0.2313 -0.7208
O 1.6507 0.7955 0.1512
C 1.6053 0.4716 1.4859
Cl 2.9517 -0.6489 1.9603
H -2.5766 0.9650 -0.3655
H -2.7927 -0.7096 -0.9232
H -2.9318 -0.3245 0.8062
H -0.4566 0.9514 -1.3985
H -0.5403 -0.7654 -1.8505
H 1.3824 -1.2118 -0.2819
H 1.7742 -0.1431 -1.6358
H 0.6903 -0.0397 1.7674
H 1.7628 1.3786 2.0558

Vibrational wavenumbers, cm⁻¹: 41, 86, 118, 131, 232, 261, 293, 389, 466, 553, 689, 855, 879, 1018, 1032, 1063, 1129, 1159, 1185, 1197, 1239, 1273, 1299, 1341, 1355, 1405, 1436, 1482, 1496, 1501, 1507, 1517, 1523, 2983, 2999, 3027, 3056, 3059, 3108, 3119, 3146, 3192
Zero-point energy: 351.9 kJ/mol
Entropy at 298.15 K (vibrations below 60 cm^-1 counted as 60): 385.2 J/(mol K)
Rotational constants (GHz): 4.705, 0.938, 0.866

### COCCOCOC(C)=O, C6H12O4

22
C6H12O4
C 4.1105 0.1279 1.2044
O 2.7873 -0.3249 1.0435
C 2.2326 0.1252 -0.1676
C 0.7941 -0.3004 -0.2383
O 0.0411 0.4959 0.6643
C -1.2363 0.0375 0.8566
O -1.9791 0.2512 -0.3631
C -3.2654 -0.1342 -0.3077
C -3.9636 0.1105 -1.6116
O -3.7679 -0.6111 0.6786
H 4.4795 -0.2743 2.1430
H 4.1516 1.2206 1.2390
H 4.7504 -0.2209 0.3874
H 2.7768 -0.3036 -1.0187
H 2.2936 1.2173 -0.2384
H 0.4184 -0.1683 -1.2551
H 0.7080 -1.3558 0.0386
H -1.2681 -1.0298 1.0863
H -1.6915 0.6146 1.6552
H -3.4540 -0.4291 -2.4071
H -4.9933 -0.2185 -1.5357
H -3.9247 1.1704 -1.8536

Vibrational wavenumbers, cm⁻¹: 24, 40, 49, 68, 84, 123, 170, 212, 230, 274, 316, 343, 414, 501, 604, 607, 646, 874, 883, 956, 969, 1048, 1065, 1072, 1073, 1122, 1170, 1181, 1195, 1223, 1236, 1268, 1298, 1310, 1316, 1401, 1410, 1442, 1457, 1481, 1483, 1488, 1501, 1506, 1508, 1521, 1526, 1794, 2983, 2994, 3016, 3031, 3044, 3050, 3067, 3075, 3141, 3143, 3149, 3184
Zero-point energy: 486.6 kJ/mol
Entropy at 298.15 K (vibrations below 60 cm^-1 counted as 60): 461.3 J/(mol K)
Rotational constants (GHz): 4.996, 0.428, 0.407